# Bond lengths and angles (computed, gas phase, atoms numbered as in the SMILES, hydrogens last)

## C=COB(O)Oc1ccccc1

bond: length (Å)
- C1=C2: 1.327
- C2-O3: 1.371
- O3-B4: 1.363
- B4-O5: 1.361
- B4-O6: 1.367
- O6-C7: 1.378
- C7:C8: 1.388
- C8:C9: 1.390
- C9:C10: 1.390
- C10:C11: 1.391
- C11:C12: 1.390
- C12:C7: 1.389
- C1-H13: 1.079
- C1-H14: 1.077
- C2-H15: 1.081
- O5-H16: 0.958
- C8-H17: 1.080
- C9-H18: 1.081
- C10-H19: 1.080
- C11-H20: 1.081
- C12-H21: 1.080

angle: value (degrees)
- C1-C2-O3: 120.7
- C2-O3-B4: 121.4
- O3-B4-O5: 120.8
- O3-B4-O6: 120.4
- O5-B4-O6: 118.8
- B4-O6-C7: 124.1
- O6-C7-C8: 117.5
- O6-C7-C12: 121.5
- C8-C7-C12: 120.9
- C7-C8-C9: 119.5
- C8-C9-C10: 120.3
- C9-C10-C11: 119.6
- C10-C11-C12: 120.6
- C11-C12-C7: 119.2

## C=COB(O)c1cnsn1

bond: length (Å)
- C1=C2: 1.326
- C2-O3: 1.374
- O3-B4: 1.360
- B4-O5: 1.354
- B4-C6: 1.564
- C6:C7: 1.421
- C7:N8: 1.323
- N8:S9: 1.624
- S9:N10: 1.623
- N10:C6: 1.336
- C1-H11: 1.078
- C1-H12: 1.079
- C2-H13: 1.080
- O5-H14: 0.961
- C7-H15: 1.079

angle: value (degrees)
- C1-C2-O3: 120.7
- C2-O3-B4: 121.3
- O3-B4-O5: 121.6
- O3-B4-C6: 117.6
- O5-B4-C6: 120.8
- B4-C6-C7: 129.1
- B4-C6-N10: 118.7
- C7-C6-N10: 112.2
- C6-C7-N8: 114.4
- C7-N8-S9: 106.7
- N8-S9-N10: 99.2
- S9-N10-C6: 107.5